## Conformers of CC[C@@H](CCO)OC(C)=O, calculated (gas phase, atoms numbered as in the SMILES, hydrogens last, ±0.4 kJ/mol)

conformer,shape,relative energy (kJ/mol)
1,C1-C2-C3-C4 177°; C2-C3-C4-C5 -178°; C3-C4-C5-O6 60°; C4-C5-O6-H21 -79°; C2-C3-O7-C8 141°; hydrogen bond O6-H···O10 1.99 Å,0.0
2,C1-C2-C3-C4 178°; C2-C3-C4-C5 -175°; C3-C4-C5-O6 177°; C4-C5-O6-H21 -178°; C2-C3-O7-C8 138°,16.5
3,C1-C2-C3-C4 -58°; C2-C3-C4-C5 -172°; C3-C4-C5-O6 64°; C4-C5-O6-H21 -174°; C2-C3-O7-C8 81°,16.8
4,C1-C2-C3-C4 177°; C2-C3-C4-C5 -178°; C3-C4-C5-O6 -179°; C4-C5-O6-H21 -66°; C2-C3-O7-C8 136°,18.3
5,C1-C2-C3-C4 178°; C2-C3-C4-C5 -70°; C3-C4-C5-O6 -177°; C4-C5-O6-H21 61°; C2-C3-O7-C8 155°,19.4